**Calculated enthalpies of isomers of C9H11F3N2O2S (isolated molecules, 298.15 K, machine-learned potential, ±3 kJ/mol)**

isomer: relative enthalpy (kJ/mol)
- Nc1ncc(SCCCO)cc1OC(F)(F)F: 0
- NCCNS(=O)(=O)c1cccc(C(F)(F)F)c1: 15
- NCc1cccc(S(=O)(=O)NCC(F)(F)F)c1: 19
- CN(CS(C)(=O)=O)c1cccc(C(F)(F)F)n1: 22